# Computed enthalpies of isomers (isolated molecules, 298.15 K)

## C6H13NO2 (±0.008 eV)

{"isomer": "NCC/C(O)=C/CCO", "enthalpy_above_the_lowest_of_these_ev": 0.000}
{"isomer": "NCC/C(O)=C\\CCO", "enthalpy_above_the_lowest_of_these_ev": 0.042}

## C15H21BrN4O3 (±0.014 eV)

{"isomer": "CC(=O)N(CN)[C@@H]1CCO[C@](Br)(/C=C/c2cncc(CO)n2)C1", "enthalpy_above_the_lowest_of_these_ev": 0.000}
{"isomer": "CC(=O)N(CN)[C@@H]1CCO[C@](Br)(/C=C\\c2cncc(CO)n2)C1", "enthalpy_above_the_lowest_of_these_ev": 0.178}
{"isomer": "CC(=O)N(CN)[C@@H]1CCO[C@@](Br)(/C=C/c2cncc(CO)n2)C1", "enthalpy_above_the_lowest_of_these_ev": 0.200}
{"isomer": "CC(=O)N(CN)[C@@H]1CCO[C@@](Br)(/C=C\\c2cncc(CO)n2)C1", "enthalpy_above_the_lowest_of_these_ev": 0.341}

## C12H20F3NO2 (±0.03 eV)

{"isomer": "CC(C)(C)[C@@H]1CC[C@@H](OC(F)(F)F)C[C@@H]1C(N)=O", "enthalpy_above_the_lowest_of_these_ev": 0.000}
{"isomer": "CC[C@@]1(OC(F)(F)F)CCCC[C@H](NC(C)=O)C1", "enthalpy_above_the_lowest_of_these_ev": 0.318}
{"isomer": "CC(=O)N[C@@]1(C(F)(F)F)CCO[C@H](C(C)(C)C)C1", "enthalpy_above_the_lowest_of_these_ev": 0.438}
{"isomer": "FC(F)(F)O[C@@H]1COCN[C@H]1CC1CCCCC1", "enthalpy_above_the_lowest_of_these_ev": 1.148}

## C3H3N3OS (±0.008 eV)

{"isomer": "O/N=C/c1ncsn1", "enthalpy_above_the_lowest_of_these_ev": 0.000}
{"isomer": "O/N=C\\c1ncsn1", "enthalpy_above_the_lowest_of_these_ev": 0.023}

## C11H11FO3 (±0.03 eV)

{"isomer": "CC(=O)C[C@@H](C(=O)O)c1ccc(F)cc1", "enthalpy_above_the_lowest_of_these_ev": 0.000}
{"isomer": "O=C(CCF)OC(=O)Cc1ccccc1", "enthalpy_above_the_lowest_of_these_ev": 0.283}
{"isomer": "O=C1OC[C@@H](c2ccc(F)cc2)[C@@H]1CO", "enthalpy_above_the_lowest_of_these_ev": 0.504}
{"isomer": "COC(=O)CC(=O)Cc1ccc(F)cc1", "enthalpy_above_the_lowest_of_these_ev": 0.583}
{"isomer": "CC(=O)O[C@@H](CC=O)c1ccc(F)cc1", "enthalpy_above_the_lowest_of_these_ev": 0.631}
{"isomer": "O=C(/C=C(\\O)Oc1ccccc1)CCF", "enthalpy_above_the_lowest_of_these_ev": 0.973}
{"isomer": "O=C1OC[C@@H](CF)[C@@H]1Oc1ccccc1", "enthalpy_above_the_lowest_of_these_ev": 1.042}
{"isomer": "COCOC(=O)/C=C/c1ccc(F)cc1", "enthalpy_above_the_lowest_of_these_ev": 1.353}

## C14H19N3O3S (±0.013 eV)

{"isomer": "O=C(Oc1cccnc1O)[C@@H]1SCN[C@H]2CCNCC[C@H]21", "enthalpy_above_the_lowest_of_these_ev": 0.000}
{"isomer": "O=C(Oc1cccnc1O)[C@@H]1SCN[C@@H]2CCNCC[C@H]21", "enthalpy_above_the_lowest_of_these_ev": 0.134}
{"isomer": "O=C(Oc1cccnc1O)[C@@H]1SCN[C@H]2CCNCC[C@@H]21", "enthalpy_above_the_lowest_of_these_ev": 0.141}
{"isomer": "O=C(Oc1cccnc1O)[C@@H]1SCN[C@@H]2CCNCC[C@@H]21", "enthalpy_above_the_lowest_of_these_ev": 0.215}